## Calculated bonds broken and formed (gas phase, 298.15 K, bond dissociation enthalpies in kcal/mol, from a machine-learned potential, ±0.6 kcal/mol)

COCC1C(=O)NC(=O)C1C(=O)OC + ammonia (N) → methylamine (CN) + COCC1C(=O)NC(=O)C1C(=O)O; broken C-O in COCC1C(=O)NC(=O)C1C(=O)OC 89.8, N-H in ammonia (N) 107.2; formed C-N in methylamine (CN) 84.2, O-H in COCC1C(=O)NC(=O)C1C(=O)O 112.8; ΔH 197.0 - 197.0 = 0.0 kcal/mol